**Geometry (computed, gas phase, Å, at the energy minimum)**

31
C13H13F3O2
C 0.2692 1.8729 -0.5908
C -0.6241 0.9406 0.1766
H 0.6914 -3.3549 -1.1799
H 0.7274 0.6528 1.8082
H -0.1557 -2.2189 -0.1221
C -0.2369 0.3964 1.3979
H 2.2026 3.4854 -1.1729
H -2.1723 1.0172 -1.3092
C -1.8656 0.6007 -0.3580
O 2.8263 1.7376 -1.8819
H 0.3947 1.4914 -1.6062
O 1.5276 1.9662 0.0503
C -2.7102 -0.2766 0.3084
H -3.6686 -0.5402 -0.1135
H 3.3864 2.6371 -0.1185
C 1.3971 -1.3714 -1.2651
C 2.2779 -0.5555 -1.3850
F -2.7366 -3.0688 2.0527
H -0.7760 -0.9014 3.0200
H -0.4470 -2.1928 -1.8613
C 2.5155 2.5212 -0.7664
H -0.1858 2.8685 -0.6501
H 3.9284 0.5127 -0.6319
C 3.3316 0.4493 -1.5462
F -4.4434 -1.7801 1.8128
C -2.3119 -0.8177 1.5256
H 3.9901 0.1631 -2.3639
C -1.0783 -0.4803 2.0716
C -3.1765 -1.8124 2.2370
F -3.1927 -1.6054 3.5592
C 0.3154 -2.3367 -1.0974
SMILES: CC#CCOCOCc1ccc(C(F)(F)F)cc1

31
C13H16O2
O -0.7183 2.3462 -0.2592
C 1.9228 -0.2172 -0.4687
C -1.4784 3.1169 -1.1373
C -1.2632 -2.1836 -0.7144
H -3.5209 1.8472 -0.6289
H 1.8866 -2.7640 3.3060
O -2.1630 2.3654 -2.1002
C -1.9363 -0.9245 -1.0171
H 3.4982 -2.1363 2.9815
H -0.3357 1.0751 1.6786
H -0.8540 3.8077 -1.7086
C 2.5766 -2.4831 2.5125
H 3.2224 -1.8690 -0.0596
C 2.4481 -1.2216 0.3325
C 1.9868 -1.4139 1.6361
H -0.5402 -2.0430 0.0889
H -3.8718 1.3089 -2.2762
H -2.1811 3.6623 -0.5036
H -0.7332 -2.5560 -1.5896
H 2.2878 -0.0946 -1.4814
H -1.9840 -2.9393 -0.4068
H 1.1396 2.4227 -1.1407
C -2.4676 0.1338 -1.2473
C 0.4523 0.4392 1.3046
C 0.3635 1.6878 -0.8957
H 0.6023 -0.7061 3.1092
C -3.0799 1.4320 -1.5398
H 2.8169 -3.3757 1.9368
H 0.0218 1.2280 -1.8253
C 0.9821 -0.5710 2.1041
C 0.9198 0.6257 0.0095
SMILES: CC#CCOCOCc1ccc(C)cc1